Calculated vibrations (isolated molecules, harmonic):

**C1CN[C@@H]2CCC[C@@]23CCC[C@@H]3SC1, C12H21NS**

Frequencies (harmonic, cm-1): 69, 112, 139, 172, 189, 202, 229, 238, 268, 289, 306, 343, 382, 403, 490, 514, 568, 585, 624, 637, 677, 702, 722, 780, 794, 830, 857, 862, 894, 896, 922, 935, 948, 955, 978, 1005, 1007, 1038, 1050, 1056, 1064, 1086, 1096, 1110, 1146, 1178, 1194, 1202, 1208, 1231, 1243, 1247, 1251, 1259, 1287, 1298, 1312, 1313, 1320, 1327, 1334, 1340, 1346, 1349, 1367, 1381, 1403, 1415, 1455, 1479, 1486, 1490, 1492, 1497, 1504, 1513, 1517, 1524, 3004, 3024, 3030, 3043, 3045, 3048, 3049, 3054, 3059, 3064, 3066, 3069, 3086, 3088, 3094, 3100, 3105, 3111, 3117, 3125, 3546
Zero-point energy: 199.9 kcal/mol
Entropy at 298.15 K (vibrations below 60 cm^-1 counted as 60): 457.1 J/(mol K)
Rotational constants (GHz): 0.832, 0.644, 0.442

**C1CN[C@@H]2CCC[C@@]23CCC[C@H]3SC1, C12H21NS**

Frequencies (harmonic, cm-1): 41, 70, 106, 126, 147, 182, 209, 238, 277, 304, 305, 334, 381, 397, 436, 511, 537, 639, 660, 680, 712, 726, 749, 773, 796, 828, 844, 856, 880, 890, 909, 916, 924, 955, 979, 1000, 1023, 1047, 1056, 1062, 1086, 1092, 1100, 1112, 1154, 1170, 1188, 1202, 1211, 1231, 1240, 1245, 1249, 1257, 1271, 1297, 1301, 1307, 1308, 1313, 1319, 1338, 1341, 1353, 1368, 1378, 1391, 1403, 1460, 1484, 1488, 1488, 1491, 1494, 1498, 1511, 1516, 1519, 3024, 3030, 3036, 3036, 3044, 3045, 3050, 3057, 3059, 3068, 3068, 3069, 3083, 3090, 3091, 3093, 3104, 3106, 3119, 3121, 3549
Zero-point energy: 199.6 kcal/mol
Entropy at 298.15 K (vibrations below 60 cm^-1 counted as 60): 469.8 J/(mol K)
Rotational constants (GHz): 0.797, 0.686, 0.430

**C1CN[C@@H]2CCC[C@]23CCC[C@@H]3SC1, C12H21NS**

Frequencies (harmonic, cm-1): 71, 105, 128, 150, 174, 185, 201, 231, 275, 288, 327, 360, 384, 419, 447, 503, 526, 568, 605, 639, 658, 710, 736, 800, 804, 822, 846, 886, 894, 898, 921, 926, 946, 982, 993, 1012, 1026, 1029, 1048, 1063, 1089, 1097, 1108, 1118, 1169, 1186, 1192, 1206, 1222, 1227, 1240, 1258, 1265, 1278, 1286, 1297, 1301, 1315, 1326, 1328, 1334, 1344, 1347, 1352, 1359, 1375, 1393, 1424, 1452, 1480, 1491, 1491, 1498, 1498, 1508, 1510, 1516, 1520, 2956, 3006, 3028, 3029, 3035, 3038, 3045, 3052, 3054, 3057, 3062, 3062, 3080, 3086, 3087, 3090, 3100, 3111, 3116, 3119, 3539
Zero-point energy: 199.8 kcal/mol
Entropy at 298.15 K (vibrations below 60 cm^-1 counted as 60): 461.4 J/(mol K)
Rotational constants (GHz): 0.791, 0.622, 0.486

**C1CN[C@@H]2CCC[C@@H]3CNCC[C@H]3C[C@@H]2C1, C14H26N2**

Frequencies (harmonic, cm-1): 62, 65, 120, 123, 177, 205, 218, 235, 264, 286, 310, 344, 374, 381, 390, 426, 450, 469, 498, 516, 531, 570, 586, 627, 738, 750, 785, 796, 845, 863, 872, 887, 892, 899, 932, 948, 954, 981, 988, 996, 1038, 1045, 1052, 1065, 1072, 1086, 1112, 1125, 1133, 1138, 1147, 1163, 1168, 1181, 1188, 1206, 1224, 1229, 1249, 1252, 1267, 1277, 1296, 1300, 1303, 1316, 1336, 1345, 1352, 1358, 1362, 1370, 1386, 1388, 1389, 1394, 1402, 1405, 1406, 1413, 1415, 1432, 1479, 1486, 1487, 1488, 1495, 1495, 1498, 1502, 1510, 1514, 1522, 1528, 2878, 2929, 2941, 2999, 3008, 3015, 3018, 3020, 3021, 3026, 3032, 3043, 3046, 3052, 3053, 3063, 3068, 3068, 3072, 3078, 3079, 3082, 3093, 3095, 3514, 3556
Zero-point energy: 247.3 kcal/mol
Entropy at 298.15 K (vibrations below 60 cm^-1 counted as 60): 486.7 J/(mol K)
Rotational constants (GHz): 0.911, 0.365, 0.297